# Computed bonds broken and formed (isolated molecules, 298.15 K, bond dissociation enthalpies in kJ/mol, ±2 kJ/mol)

NC(F)C(=O)OCC(=O)O + N → NC(N)F + O=COCC(=O)O; broken C-C in NC(F)C(=O)OCC(=O)O 380.8, N-H in N 448.6; formed C-N in NC(N)F 392.9, C-H in O=COCC(=O)O 420.2; ΔH 829.4 - 813.1 = 16.3 kJ/mol

NC(F)C(=O)OCC=O + [H][H] → N + O=CCOC(=O)CF; broken N-C in NC(F)C(=O)OCC=O 371.4, H-H in [H][H] 435.4; formed N-H in N 448.6, C-H in O=CCOC(=O)CF 393.1; ΔH 806.8 - 841.7 = -34.9 kJ/mol